Conformers (calculated, isolated molecules, atoms numbered as in the SMILES, hydrogens last, from a machine-learned potential, ±0.1 kcal/mol)

C[C@]1(NC(=O)CC(=O)O)CC[C@]1(CC1(C(=O)O)CCC1)[N+](=O)[O-]:

| conformer | shape | relative energy (kcal/mol) |
| --- | --- | --- |
| 1 | C1-C2-N3-C4 -79°; C2-N3-C4-O5 -1°; N3-C4-C6-C7 26°; C4-C6-C7-O8 -36°; C6-C7-O9-H30 177°; hydrogen bond N3-H···O8 1.98 Å | 0.00 |
| 2 | C1-C2-N3-C4 -155°; C2-N3-C4-O5 -2°; N3-C4-C6-C7 -15°; C4-C6-C7-O8 17°; C6-C7-O9-H30 -178°; hydrogen bond N3-H···O8 1.90 Å | 1.28 |
| 3 | C1-C2-N3-C4 -69°; C2-N3-C4-O5 -6°; N3-C4-C6-C7 -4°; C4-C6-C7-O8 -6°; C6-C7-O9-H30 179°; hydrogen bond N3-H···O8 1.91 Å | 2.56 |
| 4 | C1-C2-N3-C4 -92°; C2-N3-C4-O5 7°; N3-C4-C6-C7 83°; C4-C6-C7-O8 -24°; C6-C7-O9-H30 179° | 3.04 |
| 5 | C1-C2-N3-C4 -81°; C2-N3-C4-O5 173°; N3-C4-C6-C7 153°; C4-C6-C7-O8 -156°; C6-C7-O9-H30 -8°; hydrogen bond O9-H···O5 1.69 Å | 3.59 |

C[C@]1(NC(=O)CC(=O)O)CC[C@@]1(CC1(C(=O)O)CCC1)[N+](=O)[O-]:

| conformer | shape | relative energy (kcal/mol) |
| --- | --- | --- |
| 1 | C1-C2-N3-C4 -75°; C2-N3-C4-O5 -3°; N3-C4-C6-C7 -31°; C4-C6-C7-O8 24°; C6-C7-O9-H30 -177°; hydrogen bond N3-H···O8 1.98 Å | 0.00 |
| 2 | C1-C2-N3-C4 -70°; C2-N3-C4-O5 -7°; N3-C4-C6-C7 5°; C4-C6-C7-O8 -25°; C6-C7-O9-H30 178°; hydrogen bond N3-H···O8 1.95 Å; hydrogen bond N3-H···O22 2.24 Å | 0.51 |
| 3 | C1-C2-N3-C4 -75°; C2-N3-C4-O5 -3°; N3-C4-C6-C7 -37°; C4-C6-C7-O8 30°; C6-C7-O9-H30 -177°; hydrogen bond N3-H···O8 2.00 Å | 1.07 |
| 4 | C1-C2-N3-C4 -70°; C2-N3-C4-O5 -9°; N3-C4-C6-C7 134°; C4-C6-C7-O8 121°; C6-C7-O9-H30 179°; hydrogen bond N3-H···O23 2.12 Å | 3.17 |

C[C@]1(NC(=O)Nc2cccnc2)CCCC[C@@]1(/C=N/O)[N+](=O)[O-]:

| conformer | shape | relative energy (kcal/mol) |
| --- | --- | --- |
| 1 | C1-C2-N3-C4 -62°; C2-N3-C4-O5 -11°; N3-C4-N6-C7 179°; C4-N6-C7-C8 -11°; C16-C17-C18-N19 13°; C1 on C2 equatorial; N3 on C2 axial; C18 on C17 axial; N21 on C17 equatorial; hydrogen bond N3-H···O22 1.96 Å | 0.00 |
| 2 | C1-C2-N3-C4 -61°; C2-N3-C4-O5 -10°; N3-C4-N6-C7 178°; C4-N6-C7-C8 -172°; C16-C17-C18-N19 14°; C1 on C2 equatorial; N3 on C2 axial; C18 on C17 axial; N21 on C17 equatorial; hydrogen bond N3-H···O22 1.96 Å | 1.24 |
| 3 | C1-C2-N3-C4 -62°; C2-N3-C4-O5 -2°; N3-C4-N6-C7 1°; C4-N6-C7-C8 -121°; C16-C17-C18-N19 -113°; C1 on C2 equatorial; N3 on C2 axial; C18 on C17 axial; N21 on C17 equatorial; hydrogen bond N3-H···O23 1.99 Å | 2.47 |
| 4 | C1-C2-N3-C4 39°; C2-N3-C4-O5 -16°; N3-C4-N6-C7 -2°; C4-N6-C7-C8 -63°; C16-C17-C18-N19 141°; C1 on C2 axial; N3 on C2 equatorial; C18 on C17 equatorial; N21 on C17 axial; hydrogen bond N3-H···O22 2.17 Å | 3.76 |
| 5 | C1-C2-N3-C4 -62°; C2-N3-C4-O5 10°; N3-C4-N6-C7 -180°; C4-N6-C7-C8 172°; C16-C17-C18-N19 124°; C1 on C2 axial; N3 on C2 equatorial; C18 on C17 equatorial; N21 on C17 axial; hydrogen bond N3-H···O23 1.90 Å | 4.37 |

C[C@]1(NC(=O)Nc2cccnc2)CCCC[C@@]1(/C=N\O)[N+](=O)[O-]:

| conformer | shape | relative energy (kcal/mol) |
| --- | --- | --- |
| 1 | C1-C2-N3-C4 -62°; C2-N3-C4-O5 9°; N3-C4-N6-C7 -178°; C4-N6-C7-C8 173°; C16-C17-C18-N19 66°; C1 on C2 axial; N3 on C2 equatorial; C18 on C17 equatorial; N21 on C17 axial; hydrogen bond N3-H···O22 1.90 Å | 0.00 |
| 2 | C1-C2-N3-C4 -66°; C2-N3-C4-O5 -13°; N3-C4-N6-C7 179°; C4-N6-C7-C8 -171°; C16-C17-C18-N19 151°; C1 on C2 equatorial; N3 on C2 axial; C18 on C17 axial; N21 on C17 equatorial; hydrogen bond N3-H···O22 1.95 Å | 0.51 |
| 3 | C1-C2-N3-C4 40°; C2-N3-C4-O5 -12°; N3-C4-N6-C7 -173°; C4-N6-C7-C8 176°; C16-C17-C18-N19 151°; C1 on C2 axial; N3 on C2 equatorial; C18 on C17 equatorial; N21 on C17 axial; hydrogen bond N3-H···O23 2.09 Å | 0.82 |
| 4 | C1-C2-N3-C4 -66°; C2-N3-C4-O5 -15°; N3-C4-N6-C7 16°; C4-N6-C7-C8 101°; C16-C17-C18-N19 151°; C1 on C2 equatorial; N3 on C2 axial; C18 on C17 axial; N21 on C17 equatorial; hydrogen bond N3-H···O23 1.98 Å | 1.12 |

C[C@]1(NC(=O)Nc2cccnc2)COC[C@H]1/C=N/O:

| conformer | shape | relative energy (kcal/mol) |
| --- | --- | --- |
| 1 | C1-C2-N3-C4 171°; C2-N3-C4-O5 -157°; N3-C4-N6-C7 -178°; C4-N6-C7-C8 1°; C15-C16-C17-N18 -129°; hydrogen bond N6-H···O14 1.80 Å | 0.00 |
| 2 | C1-C2-N3-C4 -68°; C2-N3-C4-O5 7°; N3-C4-N6-C7 -177°; C4-N6-C7-C8 -12°; C15-C16-C17-N18 21° | 0.28 |
| 3 | C1-C2-N3-C4 -68°; C2-N3-C4-O5 6°; N3-C4-N6-C7 0°; C4-N6-C7-C8 -49°; C15-C16-C17-N18 19° | 0.34 |
| 4 | C1-C2-N3-C4 -67°; C2-N3-C4-O5 -9°; N3-C4-N6-C7 175°; C4-N6-C7-C8 4°; C15-C16-C17-N18 -137° | 0.44 |
| 5 | C1-C2-N3-C4 53°; C2-N3-C4-O5 -5°; N3-C4-N6-C7 180°; C4-N6-C7-C8 16°; C15-C16-C17-N18 -121° | 0.67 |

C[C@]1(NC(=O)Nc2cccnc2)COC[C@H]1/C=N\O:

| conformer | shape | relative energy (kcal/mol) |
| --- | --- | --- |
| 1 | C1-C2-N3-C4 -65°; C2-N3-C4-O5 -11°; N3-C4-N6-C7 179°; C4-N6-C7-C8 4°; C15-C16-C17-N18 -159°; hydrogen bond N3-H···O19 2.12 Å | 0.00 |
| 2 | C1-C2-N3-C4 177°; C2-N3-C4-O5 -161°; N3-C4-N6-C7 -174°; C4-N6-C7-C8 -5°; C15-C16-C17-N18 -168°; hydrogen bond N6-H···O14 1.86 Å | 0.38 |
| 3 | C1-C2-N3-C4 -73°; C2-N3-C4-O5 -9°; N3-C4-N6-C7 2°; C4-N6-C7-C8 -65°; C15-C16-C17-N18 -159°; hydrogen bond N3-H···O19 2.04 Å | 1.12 |
| 4 | C1-C2-N3-C4 -66°; C2-N3-C4-O5 -11°; N3-C4-N6-C7 175°; C4-N6-C7-C8 -166°; C15-C16-C17-N18 -160°; hydrogen bond N3-H···O19 2.13 Å | 1.36 |